Distorted molecules: calculated positions (Å) and forces (kcal/mol/Å, ±0.2); atoms in the order of the SMILES, hydrogens last

## CN(C)[C@@H](O)[C@@H](O)CCC#N

Energy above the relaxed shape: 126.0 kcal/mol

atom x y z Fx Fy Fz
C1 0.727 -0.141 2.992 -122.9 -143.2 -106.5
N2 0.683 0.380 1.636 -1.3 -128.7 -36.2
C3 0.476 1.683 1.520 -72.4 26.8 319.2
C4 -0.270 -0.426 0.732 74.6 -47.6 51.7
O5 -1.585 -0.215 1.001 -46.5 -7.2 25.2
C6 0.161 -0.122 -0.668 -193.2 85.2 -79.3
O7 1.401 -0.208 -0.906 84.1 -55.1 -95.4
C8 -0.673 -0.998 -1.778 89.2 -44.6 114.3
C9 -0.250 -0.820 -3.124 -76.8 92.3 -90.2
C10 -0.771 0.637 -3.633 55.1 -113.5 44.2
N11 -1.044 1.717 -3.823 -24.4 75.1 -19.7
H12 -0.280 -0.153 3.504 21.9 11.8 -5.0
H13 0.999 -1.293 2.836 -9.6 54.5 16.2
H14 1.429 0.298 3.449 115.3 76.4 91.4
H15 0.499 2.116 0.738 -0.7 110.2 -242.1
H16 1.174 2.258 2.183 -5.2 -12.4 -9.7
H17 -0.630 1.992 2.153 54.2 -8.6 -44.2
H18 0.078 -1.564 0.895 -18.7 49.6 -2.1
H19 -1.921 -0.566 1.888 30.4 14.4 -46.0
H20 -0.166 1.162 -1.006 1.7 -76.7 27.6
H21 1.835 0.016 -0.161 63.7 27.5 90.9
H22 -0.362 -2.088 -1.567 -5.5 28.4 2.6
H23 -1.662 -1.002 -1.510 -59.5 13.2 -0.4
H24 0.807 -0.801 -3.277 9.4 -14.1 -9.3
H25 -0.967 -1.376 -3.774 36.8 -13.5 2.9

## C#CCC(=O)OC(=O)CN

Energy above the relaxed shape: 20.0 kcal/mol

atom x y z Fx Fy Fz
C1 1.670 1.564 1.240 -7.4 -8.4 -57.5
C2 1.518 1.404 0.066 -8.7 -9.3 -23.9
C3 1.327 1.162 -1.351 34.5 2.0 -61.5
C4 1.144 -0.297 -1.810 -14.9 -48.7 62.9
O5 1.596 -0.897 -2.724 -0.5 24.1 -5.4
O6 0.473 -1.169 -0.776 -37.9 69.2 -17.0
C7 -0.763 -0.546 -0.222 53.5 -42.2 -17.6
O8 -1.296 0.416 -0.655 -1.1 9.8 -10.6
C9 -1.161 -1.367 0.958 2.0 38.5 22.4
N10 -2.385 -0.903 1.599 71.4 17.0 53.9
H11 1.783 1.727 2.212 10.2 12.8 77.9
H12 0.505 1.732 -1.821 6.4 -3.2 13.3
H13 2.269 1.448 -1.957 -30.2 -3.8 25.0
H14 -0.286 -1.269 1.623 -10.7 -4.6 1.5
H15 -1.231 -2.377 0.682 -2.2 -31.1 -9.1
H16 -3.102 -0.948 0.975 -56.1 0.9 -45.2
H17 -2.251 0.082 1.892 -8.2 -22.9 -8.9

## CN(CCN)C(=O)Cc1ccc(N)cc1

Energy above the relaxed shape: 3.5 kcal/mol

atom x y z Fx Fy Fz
C1 -0.694 2.738 -2.085 0.4 0.7 1.0
N2 0.139 1.628 -1.662 -0.2 -0.1 -0.3
C3 1.086 1.897 -0.597 0.5 0.6 0.2
C4 0.407 2.387 0.686 0.2 0.1 -0.4
N5 -0.587 1.499 1.260 -0.2 -1.1 0.6
C6 -0.105 0.406 -2.211 -0.4 0.3 -0.6
O7 -1.022 0.230 -3.004 0.2 0.0 0.5
C8 0.788 -0.760 -1.817 0.3 -0.3 0.3
C9 0.378 -1.359 -0.493 0.7 -0.4 1.4
C10 1.304 -1.593 0.519 0.4 0.0 0.2
C11 0.917 -2.116 1.748 -0.8 0.1 -0.6
C12 -0.422 -2.425 1.993 0.3 -0.1 0.1
N13 -0.830 -2.890 3.243 -0.5 -0.3 0.3
C14 -1.355 -2.198 0.978 1.0 0.2 0.4
C15 -0.959 -1.675 -0.245 58.2 -13.9 61.1
H16 -0.095 3.648 -2.083 -0.4 -0.5 -0.1
H17 -1.550 2.883 -1.421 0.3 -0.1 -0.4
H18 -1.066 2.536 -3.083 -0.2 0.0 -0.4
H19 1.797 2.659 -0.935 -0.3 -0.5 0.1
H20 1.645 0.992 -0.379 0.0 0.2 0.0
H21 -0.065 3.353 0.499 0.0 0.0 0.1
H22 1.187 2.564 1.428 0.1 0.0 -0.1
H23 -0.178 0.598 1.480 -0.2 0.7 -0.1
H24 -1.321 1.312 0.589 0.1 0.1 -0.1
H25 1.838 -0.473 -1.789 -0.2 -0.1 -0.1
H26 0.663 -1.488 -2.618 0.1 -0.1 -0.1
H27 2.349 -1.362 0.352 0.3 0.1 0.0
H28 1.655 -2.282 2.521 0.3 0.0 0.3
H29 -0.117 -3.375 3.761 0.1 0.0 0.0
H30 -1.693 -3.407 3.233 0.4 0.2 -0.1
H31 -2.398 -2.429 1.153 0.2 0.1 -0.3
H32 -1.637 -1.515 -0.957 -60.7 14.1 -63.1

## COC/C=C\N(C)C[S@@](C)=O

Energy above the relaxed shape: 36.2 kcal/mol

atom x y z Fx Fy Fz
C1 -2.746 -0.368 -1.783 55.4 -92.6 20.5
O2 -1.790 -0.903 -0.818 -8.2 26.2 23.5
C3 -1.918 -0.169 0.473 25.0 -82.5 -5.7
C4 -1.520 1.197 0.444 8.1 62.1 -13.4
C5 -0.308 1.801 0.259 0.0 -1.9 12.9
N6 0.954 1.299 0.009 -18.0 -42.9 -17.2
C7 2.127 2.073 0.367 -28.5 60.0 -81.1
C8 1.141 -0.181 -0.234 93.7 88.4 51.8
S9 1.381 -1.005 1.367 61.4 -47.5 -9.1
C10 1.485 -2.729 0.554 -93.8 69.4 -44.8
O11 2.845 -0.782 1.746 -40.3 8.9 -3.5
H12 -3.665 -0.483 -1.304 -45.1 -2.9 0.6
H13 -2.513 0.599 -1.980 12.0 67.0 -20.3
H14 -2.520 -1.069 -2.603 -21.4 16.9 -2.5
H15 -2.908 -0.367 0.878 -6.0 9.6 -4.5
H16 -1.245 -0.737 1.150 -6.7 2.2 -9.5
H17 -2.331 1.913 0.477 1.1 4.1 3.6
H18 -0.302 2.891 0.381 1.3 -9.7 -5.6
H19 2.946 1.841 -0.314 -0.4 -5.9 2.3
H20 1.890 3.215 0.119 10.4 -54.2 24.3
H21 2.401 1.860 1.327 21.3 1.1 60.0
H22 2.139 -0.288 -0.742 -23.3 -2.1 7.0
H23 0.359 -0.554 -0.728 -71.0 -34.4 -45.9
H24 1.735 -3.438 1.249 15.6 -36.0 37.7
H25 2.118 -2.641 -0.307 16.5 0.8 -1.9
H26 0.406 -2.865 0.123 41.0 -4.0 21.0